# Isomers, calculated (isolated molecules, 298.15 K)

## C9H12O2S2 (±0.2 kcal/mol)

isomer: enthalpy above the lowest of these (kcal/mol)
- C[S@](=O)C[C@@H](CC=O)c1cccs1: 0.0
- C[S@](=O)C[C@H](CC=O)c1cccs1: 0.8

## C13H12O2 (±0.2 kcal/mol)

- C#C[C@H]1C[C@@H](Cc2ccccc2)OC1=O: 0.9
- C#C[C@H]1C[C@H](Cc2ccccc2)OC1=O: 0.0

## C17H17Cl2NO4 (±0.3 kcal/mol)

- Cl[C@H]1C[C@]2(Oc3coc(Oc4ccncc4)c3)CCCC[C@@]2(Cl)O1: 2.2
- Cl[C@H]1C[C@@]2(Oc3coc(Oc4ccncc4)c3)CCCC[C@@]2(Cl)O1: 0.0
- Cl[C@H]1C[C@]2(Oc3coc(Oc4ccncc4)c3)CCCC[C@]2(Cl)O1: 1.0
- Cl[C@H]1C[C@@]2(Oc3coc(Oc4ccncc4)c3)CCCC[C@]2(Cl)O1: 2.4

## C17H24O2S2 (±0.3 kcal/mol)

- c1cc2c(o1)[C@H](O[C@@]13CCCC[C@H]1SCCC3)CSCC2: 0.0
- c1cc2c(o1)[C@H](O[C@]13CCCC[C@@H]1SCCC3)CSCC2: 2.2
- c1cc2c(o1)[C@H](O[C@@]13CCCC[C@@H]1SCCC3)CSCC2: 6.2
- c1cc2c(o1)[C@H](O[C@]13CCCC[C@H]1SCCC3)CSCC2: 5.9

## C17H16 (±0.7 kcal/mol)

- C=CC/C=C/c1cccc(-c2ccccc2)c1: 5.6
- C=Cc1cccc(-c2ccccc2)c1C1CC1: 14.0
- C=C(/C=C/c1ccc(C)cc1)c1ccccc1: 0.0
- Cc1ccc(C2=C[C@H](c3ccccc3)C2)cc1: 9.6
- CC#C[C@H](Cc1ccccc1)c1ccccc1: 18.1
- C(#CC1CCCC1)c1cccc2ccccc12: 11.1

## C7H9NO3S (±0.5 kcal/mol)

- CNS(=O)(=O)c1cccc(O)c1: 0.0
- C=C/C=C(\C(=O)C(N)=O)[S@](C)=O: 25.8
- CS(=O)(=O)c1cnccc1CO: 8.3

## C9H20NOPS (±0.6 kcal/mol)

- CP(C)[C@H]1CCC[C@@H]([C@@H](S)CO)N1: 0.0
- CP(C)[C@]1(CCO)CCC[C@@H](S)N1: 2.6

## C5H9FO2 (±0.18 kcal/mol)

- OC[C@H](O)/C=C\CF: 2.0
- OC[C@H](O)/C=C/CF: 0.0